## Electron affinities of radicals (computed, isolated molecules, 298.15 K, ±0.017 eV)

radical: anion; electron affinity (eV)
[SiH3]C[SiH2][S]: [SiH3]C[SiH2][S-]; 3.134
[O]B(O)C[SiH3]: [O-]B(O)C[SiH3]; 3.226
[O]B(O)C[SiH2]Cc1ccccc1: [O-]B(O)C[SiH2]Cc1ccccc1; 3.451